# Reaction energies (calculated, isolated molecules, 298.15 K, from a machine-learned potential, ±0.04 eV)

reaction: heat of reaction (eV)
- CSC(C)(C)c1cccnc1 + nitric acid (O[N+](=O)[O-]) → CSC(C)(C)c1cccnc1[N+](=O)[O-] + water (O): -1.042
- CSC(C)(c1ccc(C(F)(F)F)cn1)N1CCCN(C)C1 + chlorine (ClCl) → CSC(C)(c1ccc(C(F)(F)F)c(Cl)n1)N1CCCN(C)C1 + hydrogen chloride (Cl): -1.226
- CSC(C)C1CCNC1 + chlorine (ClCl) → CSC(CCl)C1CCNC1 + hydrogen chloride (Cl): -1.234
- CSC(C)OC1CCc2nonc21 + hydrogen peroxide (OO) → CC(OC1CCc2nonc21)S(C)=O + water (O): -2.174
- CSC(F)(F)Nc1nnc(Sc2nnon2)c(N)n1 + hydrogen peroxide (OO) → CS(=O)C(F)(F)Nc1nnc(Sc2nnon2)c(N)n1 + water (O): -2.157
- CSC(NC(C)=O)Sc1nnco1 + hydrogen peroxide (OO) → CSC(NC(C)=O)S(=O)c1nnco1 + water (O): -1.862
- CSC(Nc1nn[nH]n1)c1cccc([Si](C)(C)C)c1N(C)C + chlorine (ClCl) → CSC(Nc1nn[nH]n1)c1ccc(Cl)c([Si](C)(C)C)c1N(C)C + hydrogen chloride (Cl): -1.064
- CSC(Sc1noc(C#N)n1)N(C)CC(=O)O + hydrogen peroxide (OO) → CN(CC(=O)O)C(Sc1noc(C#N)n1)S(C)=O + water (O): -2.203